Computed geometry and vibrations (isolated molecules, Å, at the energy minimum)

C[C@@](O)(CC(=O)O)[C@@H]1CNC[C@H]1N, C8H16N2O3

29
C[C@@](O)(CC(=O)O)[C@@H]1CNC[C@H]1N
C 0.437 -1.735 -1.994
C 0.308 -0.407 -1.261
O 1.328 0.443 -1.773
C -1.082 0.183 -1.560
C -1.226 1.628 -1.134
O -0.723 2.519 -1.781
O -1.909 1.874 -0.021
C 0.578 -0.634 0.241
C -0.565 -1.321 0.999
N -1.263 -0.195 1.638
C -0.163 0.606 2.199
C 0.844 0.658 1.047
N 2.217 0.670 1.547
H 0.257 -1.593 -3.058
H 1.448 -2.119 -1.864
H -0.268 -2.474 -1.613
H 0.948 1.310 -1.965
H -1.855 -0.439 -1.114
H -1.214 0.173 -2.642
H -1.936 1.045 0.527
H 1.480 -1.244 0.297
H -0.153 -2.004 1.748
H -1.243 -1.887 0.361
H -1.894 -0.513 2.363
H 0.308 0.108 3.053
H -0.519 1.590 2.501
H 0.633 1.531 0.428
H 2.383 1.516 2.078
H 2.844 0.711 0.752

Harmonic vibrations (cm^-1): 86, 97, 124, 165, 184, 192, 229, 251, 268, 306, 311, 344, 365, 414, 423, 458, 472, 511, 543, 588, 625, 686, 720, 825, 884, 898, 906, 920, 935, 948, 970, 974, 980, 1010, 1049, 1064, 1094, 1104, 1130, 1138, 1151, 1197, 1224, 1248, 1257, 1275, 1284, 1298, 1310, 1351, 1359, 1379, 1384, 1409, 1427, 1438, 1442, 1482, 1485, 1496, 1504, 1516, 1532, 1662, 1794, 3013, 3015, 3042, 3053, 3072, 3074, 3098, 3108, 3122, 3130, 3134, 3183, 3482, 3526, 3564, 3724
Zero-point energy: 159.3 kcal/mol
Entropy at 298.15 K (vibrations below 60 cm^-1 counted as 60): 453.1 J/(mol K)
Rotational constants (GHz): 0.934, 0.789, 0.659

C[C@@](O)(CC(=O)O)[C@H]1CNC[C@H]1N, C8H16N2O3

29
C[C@@](O)(CC(=O)O)[C@H]1CNC[C@H]1N
C -0.740 -1.160 -1.897
C -0.682 -0.396 -0.585
O -1.249 0.878 -0.838
C -1.498 -1.113 0.512
C -2.968 -1.103 0.201
O -3.518 -1.802 -0.611
O -3.638 -0.207 0.953
C 0.776 -0.282 -0.114
C 1.707 0.448 -1.105
N 2.585 1.275 -0.255
C 2.532 0.714 1.093
C 1.037 0.444 1.220
N 0.256 1.684 1.325
H -1.769 -1.257 -2.232
H -0.175 -0.624 -2.657
H -0.318 -2.158 -1.779
H -1.093 1.395 -0.031
H -1.176 -2.152 0.590
H -1.344 -0.614 1.466
H -4.557 -0.245 0.657
H 1.146 -1.303 0.019
H 1.134 1.087 -1.776
H 2.266 -0.271 -1.709
H 3.524 1.336 -0.617
H 2.893 1.433 1.829
H 3.092 -0.223 1.209
H 0.801 -0.188 2.074
H 0.730 2.396 0.776
H 0.247 2.008 2.283

Harmonic vibrations (cm^-1): 43, 54, 89, 116, 137, 203, 219, 239, 266, 285, 295, 318, 363, 380, 427, 440, 485, 555, 588, 615, 658, 708, 764, 766, 814, 841, 853, 890, 924, 929, 955, 972, 979, 996, 1023, 1041, 1065, 1098, 1113, 1163, 1174, 1189, 1195, 1214, 1231, 1252, 1277, 1286, 1308, 1323, 1339, 1355, 1393, 1396, 1414, 1424, 1441, 1479, 1483, 1496, 1509, 1517, 1535, 1649, 1813, 2968, 3022, 3037, 3049, 3071, 3081, 3092, 3097, 3127, 3137, 3152, 3469, 3572, 3574, 3611, 3768
Zero-point energy: 158.9 kcal/mol
Entropy at 298.15 K (vibrations below 60 cm^-1 counted as 60): 471.2 J/(mol K)
Rotational constants (GHz): 1.635, 0.495, 0.435